# Computed conformers (isolated molecules, atoms numbered as in the SMILES, hydrogens last, machine-learned potential, ±0.4 kJ/mol)

## C=CCC[SiH2]OC

| conformer | shape | ΔE (kJ/mol) |
| --- | --- | --- |
| 1 | C1-C2-C3-C4 0°; C2-C3-C4-Si5 179°; C3-C4-Si5-O6 59°; C4-Si5-O6-C7 -180° | 0.0 |
| 2 | C1-C2-C3-C4 -119°; C2-C3-C4-Si5 180°; C3-C4-Si5-O6 60°; C4-Si5-O6-C7 -178° | 0.0 |
| 3 | C1-C2-C3-C4 -119°; C2-C3-C4-Si5 -178°; C3-C4-Si5-O6 -59°; C4-Si5-O6-C7 180° | 0.2 |
| 4 | C1-C2-C3-C4 119°; C2-C3-C4-Si5 -180°; C3-C4-Si5-O6 180°; C4-Si5-O6-C7 -179° | 1.5 |
| 5 | C1-C2-C3-C4 0°; C2-C3-C4-Si5 179°; C3-C4-Si5-O6 -57°; C4-Si5-O6-C7 -61° | 1.7 |

## C=CCC[SiH2]S(C)(=O)=O

| conformer | shape | ΔE (kJ/mol) |
| --- | --- | --- |
| 1 | C1-C2-C3-C4 -114°; C2-C3-C4-Si5 64°; C3-C4-Si5-S6 58°; C4-Si5-S6-C7 168° | 0.0 |
| 2 | C1-C2-C3-C4 -114°; C2-C3-C4-Si5 55°; C3-C4-Si5-S6 161°; C4-Si5-S6-C7 -180° | 2.5 |
| 3 | C1-C2-C3-C4 118°; C2-C3-C4-Si5 178°; C3-C4-Si5-S6 -68°; C4-Si5-S6-C7 -173° | 2.7 |
| 4 | C1-C2-C3-C4 0°; C2-C3-C4-Si5 179°; C3-C4-Si5-S6 64°; C4-Si5-S6-C7 173° | 3.0 |
| 5 | C1-C2-C3-C4 112°; C2-C3-C4-Si5 -64°; C3-C4-Si5-S6 -56°; C4-Si5-S6-C7 -61° | 3.9 |

## C=CCC[SiH2]c1ccc(C#N)cc1

| conformer | shape | ΔE (kJ/mol) |
| --- | --- | --- |
| 1 | C1-C2-C3-C4 125°; C2-C3-C4-Si5 -62°; C3-C4-Si5-C6 -50°; C4-Si5-C6-C7 102° | 0.0 |
| 2 | C1-C2-C3-C4 -119°; C2-C3-C4-Si5 -179°; C3-C4-Si5-C6 -60°; C4-Si5-C6-C7 102° | 1.5 |
| 3 | C1-C2-C3-C4 119°; C2-C3-C4-Si5 -180°; C3-C4-Si5-C6 -61°; C4-Si5-C6-C7 97° | 1.6 |
| 4 | C1-C2-C3-C4 0°; C2-C3-C4-Si5 179°; C3-C4-Si5-C6 60°; C4-Si5-C6-C7 74° | 1.7 |
| 5 | C1-C2-C3-C4 1°; C2-C3-C4-Si5 -180°; C3-C4-Si5-C6 179°; C4-Si5-C6-C7 89° | 3.0 |

## C=CCC[SiH2]c1ccc([N+](=O)[O-])cc1

| conformer | shape | ΔE (kJ/mol) |
| --- | --- | --- |
| 1 | C1-C2-C3-C4 -121°; C2-C3-C4-Si5 60°; C3-C4-Si5-C6 47°; C4-Si5-C6-C7 -119°; C8-C9-N10-O11 -178° | 0.0 |
| 2 | C1-C2-C3-C4 125°; C2-C3-C4-Si5 -62°; C3-C4-Si5-C6 -50°; C4-Si5-C6-C7 102°; C8-C9-N10-O11 180° | 0.0 |
| 3 | C1-C2-C3-C4 119°; C2-C3-C4-Si5 179°; C3-C4-Si5-C6 60°; C4-Si5-C6-C7 75°; C8-C9-N10-O11 0° | 1.6 |
| 4 | C1-C2-C3-C4 118°; C2-C3-C4-Si5 180°; C3-C4-Si5-C6 -61°; C4-Si5-C6-C7 100°; C8-C9-N10-O11 -180° | 1.7 |
| 5 | C1-C2-C3-C4 0°; C2-C3-C4-Si5 -180°; C3-C4-Si5-C6 -60°; C4-Si5-C6-C7 104°; C8-C9-N10-O11 0° | 1.7 |

## C=CC[SiH2]Br

| conformer | shape | ΔE (kJ/mol) |
| --- | --- | --- |
| 1 | C1-C2-C3-Si4 99°; C2-C3-Si4-Br5 175° | 0.0 |
| 2 | C1-C2-C3-Si4 -107°; C2-C3-Si4-Br5 -60° | 0.5 |
| 3 | C1-C2-C3-Si4 106°; C2-C3-Si4-Br5 -65° | 1.2 |
| 4 | C1-C2-C3-Si4 0°; C2-C3-Si4-Br5 179° | 7.5 |
| 5 | C1-C2-C3-Si4 5°; C2-C3-Si4-Br5 67° | 8.1 |

## C=CC[SiH2]C(=C)C

| conformer | shape | ΔE (kJ/mol) |
| --- | --- | --- |
| 1 | C1-C2-C3-Si4 -109°; C2-C3-Si4-C5 59°; C3-Si4-C5-C6 -123° | 0.0 |
| 2 | C1-C2-C3-Si4 104°; C2-C3-Si4-C5 175°; C3-Si4-C5-C6 115° | 1.2 |
| 3 | C1-C2-C3-Si4 102°; C2-C3-Si4-C5 52°; C3-Si4-C5-C6 102° | 2.3 |
| 4 | C1-C2-C3-Si4 99°; C2-C3-Si4-C5 58°; C3-Si4-C5-C6 112° | 2.6 |
| 5 | C1-C2-C3-Si4 -1°; C2-C3-Si4-C5 -62°; C3-Si4-C5-C6 135° | 6.4 |